Bond dissociation enthalpies (computed, isolated molecules, 298.15 K, machine-learned potential, ±2 kJ/mol)

CCC1CCCC(C(N)=O)O1:

{"bond": "C-C", "radicals_formed": "[CH3] + [CH2]C1CCCC(C(N)=O)O1", "bond_dissociation_enthalpy_kj_per_mol": 381.2}
{"bond": "C-C", "radicals_formed": "[CH2]C + NC(=O)C1CCC[CH]O1", "bond_dissociation_enthalpy_kj_per_mol": 370.3}
{"bond": "C-C", "radicals_formed": "CCC1CCC[CH]O1 + N[C]=O", "bond_dissociation_enthalpy_kj_per_mol": 362.4}
{"bond": "C-N", "radicals_formed": "CCC1CCCC([C]=O)O1 + [NH2]", "bond_dissociation_enthalpy_kj_per_mol": 426.7}
{"bond": "C-H", "radicals_formed": "[CH2]CC1CCCC(C(N)=O)O1 + [H]", "bond_dissociation_enthalpy_kj_per_mol": 424.6}
{"bond": "C-H", "radicals_formed": "C[CH]C1CCCC(C(N)=O)O1 + [H]", "bond_dissociation_enthalpy_kj_per_mol": 418.5}
{"bond": "C-H", "radicals_formed": "CC[C]1CCCC(C(N)=O)O1 + [H]", "bond_dissociation_enthalpy_kj_per_mol": 401.1}
{"bond": "C-H", "radicals_formed": "CCC1[CH]CCC(C(N)=O)O1 + [H]", "bond_dissociation_enthalpy_kj_per_mol": 421.0}
{"bond": "C-H", "radicals_formed": "CCC1C[CH]CC(C(N)=O)O1 + [H]", "bond_dissociation_enthalpy_kj_per_mol": 415.0}
{"bond": "C-H", "radicals_formed": "CCC1CC[CH]C(C(N)=O)O1 + [H]", "bond_dissociation_enthalpy_kj_per_mol": 420.7}
{"bond": "C-H", "radicals_formed": "CCC1CCC[C](C(N)=O)O1 + [H]", "bond_dissociation_enthalpy_kj_per_mol": 371.9}
{"bond": "N-H", "radicals_formed": "CCC1CCCC(C([NH])=O)O1 + [H]", "bond_dissociation_enthalpy_kj_per_mol": 484.9}

N#Cc1nc2ccc(CO)cc2[nH]1:

{"bond": "C-C", "radicals_formed": "[C]#N + OCc1ccc2n[c][nH]c2c1", "bond_dissociation_enthalpy_kj_per_mol": 555.6}
{"bond": "C-C", "radicals_formed": "N#Cc1nc2cc[c]cc2[nH]1 + [CH2]O", "bond_dissociation_enthalpy_kj_per_mol": 417.7}
{"bond": "C-O", "radicals_formed": "[CH2]c1ccc2nc(C#N)[nH]c2c1 + [OH]", "bond_dissociation_enthalpy_kj_per_mol": 338.2}
{"bond": "C-H", "radicals_formed": "N#Cc1nc2[c]cc(CO)cc2[nH]1 + [H]", "bond_dissociation_enthalpy_kj_per_mol": 481.4}
{"bond": "C-H", "radicals_formed": "N#Cc1nc2c[c]c(CO)cc2[nH]1 + [H]", "bond_dissociation_enthalpy_kj_per_mol": 473.9}
{"bond": "C-H", "radicals_formed": "N#Cc1nc2ccc([CH]O)cc2[nH]1 + [H]", "bond_dissociation_enthalpy_kj_per_mol": 342.6}
{"bond": "O-H", "radicals_formed": "N#Cc1nc2ccc(C[O])cc2[nH]1 + [H]", "bond_dissociation_enthalpy_kj_per_mol": 438.2}
{"bond": "C-H", "radicals_formed": "N#Cc1nc2ccc(CO)[c]c2[nH]1 + [H]", "bond_dissociation_enthalpy_kj_per_mol": 481.4}
{"bond": "N-H", "radicals_formed": "N#CC1=Nc2ccc(CO)cc2[N]1 + [H]", "bond_dissociation_enthalpy_kj_per_mol": 415.3}

CC(C)(C)CNS(=O)(=O)c1cccc(C(N)=O)c1:

{"bond": "C-C", "radicals_formed": "[CH3] + C[C](C)CNS(=O)(=O)c1cccc(C(N)=O)c1", "bond_dissociation_enthalpy_kj_per_mol": 368.2}
{"bond": "C-C", "radicals_formed": "C[C](C)C + [CH2]NS(=O)(=O)c1cccc(C(N)=O)c1", "bond_dissociation_enthalpy_kj_per_mol": 350.1}
{"bond": "C-N", "radicals_formed": "[CH2]C(C)(C)C + [NH]S(=O)(=O)c1cccc(C(N)=O)c1", "bond_dissociation_enthalpy_kj_per_mol": 383.2}
{"bond": "N-S", "radicals_formed": "CC(C)(C)C[NH] + NC(=O)c1cccc([S](=O)=O)c1", "bond_dissociation_enthalpy_kj_per_mol": 313.5}
{"bond": "C-S", "radicals_formed": "CC(C)(C)CN[S](=O)=O + NC(=O)c1c[c]ccc1", "bond_dissociation_enthalpy_kj_per_mol": 357.3}
{"bond": "C-C", "radicals_formed": "CC(C)(C)CNS(=O)(=O)c1c[c]ccc1 + N[C]=O", "bond_dissociation_enthalpy_kj_per_mol": 422.5}
{"bond": "C-N", "radicals_formed": "CC(C)(C)CNS(=O)(=O)c1cccc([C]=O)c1 + [NH2]", "bond_dissociation_enthalpy_kj_per_mol": 416.0}
{"bond": "C-H", "radicals_formed": "[CH2]C(C)(C)CNS(=O)(=O)c1cccc(C(N)=O)c1 + [H]", "bond_dissociation_enthalpy_kj_per_mol": 427.2}
{"bond": "C-H", "radicals_formed": "CC(C)(C)[CH]NS(=O)(=O)c1cccc(C(N)=O)c1 + [H]", "bond_dissociation_enthalpy_kj_per_mol": 399.9}
{"bond": "N-H", "radicals_formed": "CC(C)(C)C[N]S(=O)(=O)c1cccc(C(N)=O)c1 + [H]", "bond_dissociation_enthalpy_kj_per_mol": 427.4}
{"bond": "C-H", "radicals_formed": "CC(C)(C)CNS(=O)(=O)c1[c]ccc(C(N)=O)c1 + [H]", "bond_dissociation_enthalpy_kj_per_mol": 478.5}
{"bond": "C-H", "radicals_formed": "CC(C)(C)CNS(=O)(=O)c1c[c]cc(C(N)=O)c1 + [H]", "bond_dissociation_enthalpy_kj_per_mol": 474.1}
{"bond": "C-H", "radicals_formed": "CC(C)(C)CNS(=O)(=O)c1cc[c]c(C(N)=O)c1 + [H]", "bond_dissociation_enthalpy_kj_per_mol": 469.2}
{"bond": "N-H", "radicals_formed": "CC(C)(C)CNS(=O)(=O)c1cccc(C([NH])=O)c1 + [H]", "bond_dissociation_enthalpy_kj_per_mol": 465.8}
{"bond": "C-H", "radicals_formed": "CC(C)(C)CNS(=O)(=O)c1[c]c(C(N)=O)ccc1 + [H]", "bond_dissociation_enthalpy_kj_per_mol": 471.0}

BrCC=NCc1ccccc1:

{"bond": "C-Br", "radicals_formed": "[Br] + [CH2]C=NCc1ccccc1", "bond_dissociation_enthalpy_kj_per_mol": 246.8}
{"bond": "C-C", "radicals_formed": "[CH2]Br + [CH]=NCc1ccccc1", "bond_dissociation_enthalpy_kj_per_mol": 374.8}
{"bond": "C-N", "radicals_formed": "[N]=CCBr + [CH2]c1ccccc1", "bond_dissociation_enthalpy_kj_per_mol": 268.2}
{"bond": "C-C", "radicals_formed": "[CH2]N=CCBr + [c]1ccccc1", "bond_dissociation_enthalpy_kj_per_mol": 374.3}
{"bond": "C-H", "radicals_formed": "Br[CH]C=NCc1ccccc1 + [H]", "bond_dissociation_enthalpy_kj_per_mol": 371.8}
{"bond": "C-H", "radicals_formed": "BrC[C]=NCc1ccccc1 + [H]", "bond_dissociation_enthalpy_kj_per_mol": 415.3}
{"bond": "C-H", "radicals_formed": "BrCC=N[CH]c1ccccc1 + [H]", "bond_dissociation_enthalpy_kj_per_mol": 320.1}
{"bond": "C-H", "radicals_formed": "BrCC=NCc1[c]cccc1 + [H]", "bond_dissociation_enthalpy_kj_per_mol": 471.0}
{"bond": "C-H", "radicals_formed": "BrCC=NCc1c[c]ccc1 + [H]", "bond_dissociation_enthalpy_kj_per_mol": 471.3}
{"bond": "C-H", "radicals_formed": "BrCC=NCc1cc[c]cc1 + [H]", "bond_dissociation_enthalpy_kj_per_mol": 472.3}

COC(=O)C1CCN([N+](=O)[O-])C1:

{"bond": "C-O", "radicals_formed": "[CH3] + [O]C(=O)C1CCN([N+](=O)[O-])C1", "bond_dissociation_enthalpy_kj_per_mol": 372.2}
{"bond": "C-O", "radicals_formed": "C[O] + O=[C]C1CCN([N+](=O)[O-])C1", "bond_dissociation_enthalpy_kj_per_mol": 424.2}
{"bond": "C-C", "radicals_formed": "CO[C]=O + O=[N+]([O-])N1C[CH]CC1", "bond_dissociation_enthalpy_kj_per_mol": 380.4}
{"bond": "C-H", "radicals_formed": "[CH2]OC(=O)C1CCN([N+](=O)[O-])C1 + [H]", "bond_dissociation_enthalpy_kj_per_mol": 418.0}
{"bond": "C-H", "radicals_formed": "COC(=O)[C]1CCN([N+](=O)[O-])C1 + [H]", "bond_dissociation_enthalpy_kj_per_mol": 380.6}
{"bond": "C-H", "radicals_formed": "COC(=O)C1[CH]CN([N+](=O)[O-])C1 + [H]", "bond_dissociation_enthalpy_kj_per_mol": 417.5}
{"bond": "C-H", "radicals_formed": "COC(=O)C1C[CH]N([N+](=O)[O-])C1 + [H]", "bond_dissociation_enthalpy_kj_per_mol": 387.6}
{"bond": "C-H", "radicals_formed": "COC(=O)C1[CH]N([N+](=O)[O-])CC1 + [H]", "bond_dissociation_enthalpy_kj_per_mol": 383.7}
{"bond": "N-N", "radicals_formed": "COC(=O)C1CC[N]C1 + O=[N+][O-]", "bond_dissociation_enthalpy_kj_per_mol": 192.2}

CCCC(C)c1ccc(NC(CCOCCO)C2CCC2)nn1:

{"bond": "C-C", "radicals_formed": "[CH3] + [CH2]CC(C)c1ccc(NC(CCOCCO)C2CCC2)nn1", "bond_dissociation_enthalpy_kj_per_mol": 375.2}
{"bond": "C-C", "radicals_formed": "[CH2]C + [CH2]C(C)c1ccc(NC(CCOCCO)C2CCC2)nn1", "bond_dissociation_enthalpy_kj_per_mol": 358.7}
{"bond": "C-C", "radicals_formed": "[CH2]CC + C[CH]c1ccc(NC(CCOCCO)C2CCC2)nn1", "bond_dissociation_enthalpy_kj_per_mol": 318.6}
{"bond": "C-C", "radicals_formed": "CCC[CH]c1ccc(NC(CCOCCO)C2CCC2)nn1 + [CH3]", "bond_dissociation_enthalpy_kj_per_mol": 323.1}
{"bond": "C-C", "radicals_formed": "C[CH]CCC + OCCOCCC(Nc1cc[c]nn1)C1CCC1", "bond_dissociation_enthalpy_kj_per_mol": 408.0}
{"bond": "C-N", "radicals_formed": "CCCC(C)c1cc[c]nn1 + [NH]C(CCOCCO)C1CCC1", "bond_dissociation_enthalpy_kj_per_mol": 429.9}
{"bond": "C-N", "radicals_formed": "CCCC(C)c1ccc([NH])nn1 + OCCOCC[CH]C1CCC1", "bond_dissociation_enthalpy_kj_per_mol": 333.8}
{"bond": "C-C", "radicals_formed": "CCCC(C)c1ccc(N[CH]C2CCC2)nn1 + [CH2]COCCO", "bond_dissociation_enthalpy_kj_per_mol": 352.4}
{"bond": "C-C", "radicals_formed": "[CH2]C(Nc1ccc(C(C)CCC)nn1)C1CCC1 + [CH2]OCCO", "bond_dissociation_enthalpy_kj_per_mol": 375.9}
{"bond": "C-O", "radicals_formed": "[CH2]CC(Nc1ccc(C(C)CCC)nn1)C1CCC1 + [O]CCO", "bond_dissociation_enthalpy_kj_per_mol": 371.5}
{"bond": "C-O", "radicals_formed": "CCCC(C)c1ccc(NC(CC[O])C2CCC2)nn1 + [CH2]CO", "bond_dissociation_enthalpy_kj_per_mol": 372.0}
{"bond": "C-C", "radicals_formed": "[CH2]OCCC(Nc1ccc(C(C)CCC)nn1)C1CCC1 + [CH2]O", "bond_dissociation_enthalpy_kj_per_mol": 360.0}
{"bond": "C-O", "radicals_formed": "[CH2]COCCC(Nc1ccc(C(C)CCC)nn1)C1CCC1 + [OH]", "bond_dissociation_enthalpy_kj_per_mol": 405.5}
{"bond": "C-C", "radicals_formed": "CCCC(C)c1ccc(N[CH]CCOCCO)nn1 + [CH]1CCC1", "bond_dissociation_enthalpy_kj_per_mol": 334.4}
{"bond": "C-H", "radicals_formed": "[CH2]CCC(C)c1ccc(NC(CCOCCO)C2CCC2)nn1 + [H]", "bond_dissociation_enthalpy_kj_per_mol": 425.6}
{"bond": "C-H", "radicals_formed": "C[CH]CC(C)c1ccc(NC(CCOCCO)C2CCC2)nn1 + [H]", "bond_dissociation_enthalpy_kj_per_mol": 413.1}
{"bond": "C-H", "radicals_formed": "CC[CH]C(C)c1ccc(NC(CCOCCO)C2CCC2)nn1 + [H]", "bond_dissociation_enthalpy_kj_per_mol": 418.2}
{"bond": "C-H", "radicals_formed": "CCC[C](C)c1ccc(NC(CCOCCO)C2CCC2)nn1 + [H]", "bond_dissociation_enthalpy_kj_per_mol": 356.5}
{"bond": "C-H", "radicals_formed": "[CH2]C(CCC)c1ccc(NC(CCOCCO)C2CCC2)nn1 + [H]", "bond_dissociation_enthalpy_kj_per_mol": 427.3}
{"bond": "C-H", "radicals_formed": "CCCC(C)c1[c]cc(NC(CCOCCO)C2CCC2)nn1 + [H]", "bond_dissociation_enthalpy_kj_per_mol": 464.6}
{"bond": "C-H", "radicals_formed": "CCCC(C)c1c[c]c(NC(CCOCCO)C2CCC2)nn1 + [H]", "bond_dissociation_enthalpy_kj_per_mol": 460.5}
{"bond": "N-H", "radicals_formed": "CCCC(C)c1ccc([N]C(CCOCCO)C2CCC2)nn1 + [H]", "bond_dissociation_enthalpy_kj_per_mol": 400.2}
{"bond": "C-H", "radicals_formed": "CCCC(C)c1ccc(N[C](CCOCCO)C2CCC2)nn1 + [H]", "bond_dissociation_enthalpy_kj_per_mol": 380.1}
{"bond": "C-H", "radicals_formed": "CCCC(C)c1ccc(NC([CH]COCCO)C2CCC2)nn1 + [H]", "bond_dissociation_enthalpy_kj_per_mol": 413.6}
{"bond": "C-H", "radicals_formed": "CCCC(C)c1ccc(NC(C[CH]OCCO)C2CCC2)nn1 + [H]", "bond_dissociation_enthalpy_kj_per_mol": 388.7}
{"bond": "C-H", "radicals_formed": "CCCC(C)c1ccc(NC(CCO[CH]CO)C2CCC2)nn1 + [H]", "bond_dissociation_enthalpy_kj_per_mol": 400.0}
{"bond": "C-H", "radicals_formed": "CCCC(C)c1ccc(NC(CCOC[CH]O)C2CCC2)nn1 + [H]", "bond_dissociation_enthalpy_kj_per_mol": 391.8}
{"bond": "O-H", "radicals_formed": "CCCC(C)c1ccc(NC(CCOCC[O])C2CCC2)nn1 + [H]", "bond_dissociation_enthalpy_kj_per_mol": 444.7}
{"bond": "C-H", "radicals_formed": "CCCC(C)c1ccc(NC(CCOCCO)[C]2CCC2)nn1 + [H]", "bond_dissociation_enthalpy_kj_per_mol": 399.8}
{"bond": "C-H", "radicals_formed": "CCCC(C)c1ccc(NC(CCOCCO)C2[CH]CC2)nn1 + [H]", "bond_dissociation_enthalpy_kj_per_mol": 416.1}
{"bond": "C-H", "radicals_formed": "CCCC(C)c1ccc(NC(CCOCCO)C2C[CH]C2)nn1 + [H]", "bond_dissociation_enthalpy_kj_per_mol": 416.8}

COc1ccn[nH]1:

{"bond": "C-O", "radicals_formed": "[CH3] + [O]c1ccn[nH]1", "bond_dissociation_enthalpy_kj_per_mol": 229.7}
{"bond": "C-O", "radicals_formed": "C[O] + [c]1ccn[nH]1", "bond_dissociation_enthalpy_kj_per_mol": 448.4}
{"bond": "C-H", "radicals_formed": "[CH2]Oc1ccn[nH]1 + [H]", "bond_dissociation_enthalpy_kj_per_mol": 414.1}
{"bond": "C-H", "radicals_formed": "COc1[c]cn[nH]1 + [H]", "bond_dissociation_enthalpy_kj_per_mol": 505.6}
{"bond": "C-H", "radicals_formed": "COc1c[c]n[nH]1 + [H]", "bond_dissociation_enthalpy_kj_per_mol": 487.3}
{"bond": "N-H", "radicals_formed": "COC1=CC=N[N]1 + [H]", "bond_dissociation_enthalpy_kj_per_mol": 399.1}

CC(=O)CC=CC(F)F:

{"bond": "C-C", "radicals_formed": "[CH3] + O=[C]CC=CC(F)F", "bond_dissociation_enthalpy_kj_per_mol": 356.4}
{"bond": "C-C", "radicals_formed": "C[C]=O + [CH2]C=CC(F)F", "bond_dissociation_enthalpy_kj_per_mol": 288.7}
{"bond": "C-C", "radicals_formed": "[CH2]C(C)=O + [CH]=CC(F)F", "bond_dissociation_enthalpy_kj_per_mol": 402.1}
{"bond": "C-C", "radicals_formed": "[CH]=CCC(C)=O + F[CH]F", "bond_dissociation_enthalpy_kj_per_mol": 441.3}
{"bond": "C-F", "radicals_formed": "CC(=O)CC=C[CH]F + [F]", "bond_dissociation_enthalpy_kj_per_mol": 443.7}
{"bond": "C-H", "radicals_formed": "[CH2]C(=O)CC=CC(F)F + [H]", "bond_dissociation_enthalpy_kj_per_mol": 403.7}
{"bond": "C-H", "radicals_formed": "CC(=O)[CH]C=CC(F)F + [H]", "bond_dissociation_enthalpy_kj_per_mol": 342.0}
{"bond": "C-H", "radicals_formed": "CC(=O)C[C]=CC(F)F + [H]", "bond_dissociation_enthalpy_kj_per_mol": 458.1}
{"bond": "C-H", "radicals_formed": "CC(=O)CC=[C]C(F)F + [H]", "bond_dissociation_enthalpy_kj_per_mol": 470.4}
{"bond": "C-H", "radicals_formed": "CC(=O)CC=C[C](F)F + [H]", "bond_dissociation_enthalpy_kj_per_mol": 382.5}